## Calculated deprotonation enthalpies of O=[N+]([O-])CC=NCCO (isolated molecules, 298.15 K, ±2 kJ/mol)

ion formed: atom; deprotonation enthalpy (kJ/mol)
O=[N+]([O-])[CH-]C=NCCO: C; 1379
O=[N+]([O-])CC=NCC[O-]: O; 1506